# Conformers (computed, isolated molecules, atoms numbered as in the SMILES, hydrogens last, ±0.4 kJ/mol)

## CO/C(CC(C)(C)C)=N/C[N+](=O)[O-]

conformer: shape | ΔE (kJ/mol)
1: C1-O2-C3-C4 -180°; O2-C3-C4-C5 83°; C3-C4-C5-C6 -56°; C3-N9-C10-N11 -88°; N9-C10-N11-O12 34° | 0.0
2: C1-O2-C3-C4 -177°; O2-C3-C4-C5 85°; C3-C4-C5-C6 -55°; C3-N9-C10-N11 125°; N9-C10-N11-O12 -25° | 1.1
3: C1-O2-C3-C4 180°; O2-C3-C4-C5 44°; C3-C4-C5-C6 165°; C3-N9-C10-N11 85°; N9-C10-N11-O12 160° | 6.2
4: C1-O2-C3-C4 -179°; O2-C3-C4-C5 80°; C3-C4-C5-C6 178°; C3-N9-C10-N11 -180°; N9-C10-N11-O12 157° | 6.5

## CO/C(CC(C)(C)C)=N/C[Si](C)(C)C

1: C1-O2-C3-C4 -179°; O2-C3-C4-C5 82°; C3-C4-C5-C6 -60°; C3-N9-C10-Si11 -101°; N9-C10-Si11-C12 -178° | 0.0
2: C1-O2-C3-C4 180°; O2-C3-C4-C5 81°; C3-C4-C5-C6 -61°; C3-N9-C10-Si11 140°; N9-C10-Si11-C12 -178° | 3.1

## CO/C(CC(C)(C)C)=N\C[Si](C)(C)C

1: C1-O2-C3-C4 30°; O2-C3-C4-C5 87°; C3-C4-C5-C6 60°; C3-N9-C10-Si11 94°; N9-C10-Si11-C12 61° | 0.0
2: C1-O2-C3-C4 28°; O2-C3-C4-C5 90°; C3-C4-C5-C6 -56°; C3-N9-C10-Si11 95°; N9-C10-Si11-C12 60° | 0.2
3: C1-O2-C3-C4 -4°; O2-C3-C4-C5 180°; C3-C4-C5-C6 180°; C3-N9-C10-Si11 94°; N9-C10-Si11-C12 -56° | 0.5
4: C1-O2-C3-C4 22°; O2-C3-C4-C5 93°; C3-C4-C5-C6 -178°; C3-N9-C10-Si11 -175°; N9-C10-Si11-C12 -60° | 9.5

## CO/C(CC(C)=O)=N/CC(F)F

1: C1-O2-C3-C4 179°; O2-C3-C4-C5 -94°; C3-C4-C5-C6 80°; C3-N8-C9-C10 105°; N8-C9-C10-F11 173° | 0.0
2: C1-O2-C3-C4 179°; O2-C3-C4-C5 -107°; C3-C4-C5-C6 172°; C3-N8-C9-C10 128°; N8-C9-C10-F11 174° | 0.2
3: C1-O2-C3-C4 -178°; O2-C3-C4-C5 99°; C3-C4-C5-C6 -64°; C3-N8-C9-C10 -107°; N8-C9-C10-F11 69° | 0.3
4: C1-O2-C3-C4 -179°; O2-C3-C4-C5 -52°; C3-C4-C5-C6 -47°; C3-N8-C9-C10 -109°; N8-C9-C10-F11 -173° | 2.2
5: C1-O2-C3-C4 179°; O2-C3-C4-C5 -100°; C3-C4-C5-C6 67°; C3-N8-C9-C10 102°; N8-C9-C10-F11 57° | 5.2

## CO/C(CC(C)=O)=N\CC(N)=O

1: C1-O2-C3-C4 10°; O2-C3-C4-C5 81°; C3-C4-C5-C6 79°; C3-N8-C9-C10 180°; N8-C9-C10-N11 1° | 0.0
2: C1-O2-C3-C4 14°; O2-C3-C4-C5 74°; C3-C4-C5-C6 58°; C3-N8-C9-C10 -179°; N8-C9-C10-N11 0° | 1.1
3: C1-O2-C3-C4 -2°; O2-C3-C4-C5 81°; C3-C4-C5-C6 163°; C3-N8-C9-C10 -179°; N8-C9-C10-N11 2° | 2.7

## CO/C(CC(C)=O)=N/CNC(C)=O

1: C1-O2-C3-C4 178°; O2-C3-C4-C5 -103°; C3-C4-C5-C6 167°; C3-N8-C9-N10 114°; N8-C9-N10-C11 -85° | 0.0
2: C1-O2-C3-C4 -178°; O2-C3-C4-C5 103°; C3-C4-C5-C6 -164°; C3-N8-C9-N10 -114°; N8-C9-N10-C11 86° | 0.0
3: C1-O2-C3-C4 179°; O2-C3-C4-C5 43°; C3-C4-C5-C6 55°; C3-N8-C9-N10 113°; N8-C9-N10-C11 -83° | 2.7
4: C1-O2-C3-C4 177°; O2-C3-C4-C5 -98°; C3-C4-C5-C6 42°; C3-N8-C9-N10 -139°; N8-C9-N10-C11 74° | 6.7
5: C1-O2-C3-C4 178°; O2-C3-C4-C5 -76°; C3-C4-C5-C6 -41°; C3-N8-C9-N10 109°; N8-C9-N10-C11 -91° | 9.5